**Conformers, computed (gas phase, atoms numbered as in the SMILES, hydrogens last, from a machine-learned potential, ±0.4 kJ/mol)**

**CN(C)[C@H]1CCC[C@@H](O)C1**

{"conformer": "1", "shape": "C1-N2-C4-C5 72°; C7-C8-O9-H25 176°; N2 on C4 equatorial; O9 on C8 equatorial", "relative_energy_kj_per_mol": 0.00}
{"conformer": "2", "shape": "C1-N2-C4-C5 -177°; C7-C8-O9-H25 -58°; N2 on C4 equatorial; O9 on C8 equatorial", "relative_energy_kj_per_mol": 1.15}
{"conformer": "3", "shape": "C1-N2-C4-C5 58°; C7-C8-O9-H25 -64°", "relative_energy_kj_per_mol": 23.36}
{"conformer": "4", "shape": "C1-N2-C4-C5 57°; C7-C8-O9-H25 171°", "relative_energy_kj_per_mol": 23.87}
{"conformer": "5", "shape": "C1-N2-C4-C5 58°; C7-C8-O9-H25 177°", "relative_energy_kj_per_mol": 24.35}

**CN(C)[C@H]1CCC[C@H](OP(=O)(O)O)C1**

{"conformer": "1", "shape": "C1-N2-C4-C5 -71°; C7-C8-O9-P10 145°; C8-O9-P10-O11 -44°; O9-P10-O12-H29 99°; O9-P10-O13-H30 -161°; N2 on C4 equatorial; O9 on C8 axial", "relative_energy_kj_per_mol": 0.00}
{"conformer": "2", "shape": "C1-N2-C4-C5 161°; C7-C8-O9-P10 75°; C8-O9-P10-O11 32°; O9-P10-O12-H29 166°; O9-P10-O13-H30 -96°; N2 on C4 equatorial; O9 on C8 axial", "relative_energy_kj_per_mol": 0.56}
{"conformer": "3", "shape": "C1-N2-C4-C5 74°; C7-C8-O9-P10 130°; C8-O9-P10-O11 -50°; O9-P10-O12-H29 -158°; O9-P10-O13-H30 107°; N2 on C4 equatorial; O9 on C8 axial", "relative_energy_kj_per_mol": 0.69}
{"conformer": "4", "shape": "C1-N2-C4-C5 -55°; C7-C8-O9-P10 174°; C8-O9-P10-O11 -27°; O9-P10-O12-H29 180°; O9-P10-O13-H30 -108°; N2 on C4 equatorial; O9 on C8 axial", "relative_energy_kj_per_mol": 1.82}
{"conformer": "5", "shape": "C1-N2-C4-C5 -69°; C7-C8-O9-P10 164°; C8-O9-P10-O11 -33°; O9-P10-O12-H29 -50°; O9-P10-O13-H30 -158°; N2 on C4 equatorial; O9 on C8 axial", "relative_energy_kj_per_mol": 3.51}

**CN(C)[C@H]1CCC[C@@H](S)C1**

{"conformer": "1", "shape": "C1-N2-C4-C5 59°; C7-C8-S9-H25 64°; N2 on C4 equatorial; S9 on C8 equatorial", "relative_energy_kj_per_mol": 0.00}
{"conformer": "2", "shape": "C1-N2-C4-C5 -72°; C7-C8-S9-H25 -59°; N2 on C4 equatorial; S9 on C8 equatorial", "relative_energy_kj_per_mol": 0.11}
{"conformer": "3", "shape": "C1-N2-C4-C5 162°; C7-C8-S9-H25 180°; N2 on C4 equatorial; S9 on C8 equatorial", "relative_energy_kj_per_mol": 0.32}
{"conformer": "4", "shape": "C1-N2-C4-C5 -55°; C7-C8-S9-H25 -58°; N2 on C4 equatorial; S9 on C8 equatorial", "relative_energy_kj_per_mol": 0.67}
{"conformer": "5", "shape": "C1-N2-C4-C5 70°; C7-C8-S9-H25 -173°", "relative_energy_kj_per_mol": 23.76}

**CN(C)[C@H]1CCC[C@H]([N+](=O)[O-])C1**

{"conformer": "1", "shape": "C1-N2-C4-C5 57°; C7-C8-N9-O10 -62°; N2 on C4 axial; N9 on C8 equatorial", "relative_energy_kj_per_mol": 0.00}
{"conformer": "2", "shape": "C1-N2-C4-C5 175°; C7-C8-N9-O10 -138°; N2 on C4 equatorial; N9 on C8 axial", "relative_energy_kj_per_mol": 6.40}
{"conformer": "3", "shape": "C1-N2-C4-C5 74°; C7-C8-N9-O10 -168°; N2 on C4 equatorial; N9 on C8 axial", "relative_energy_kj_per_mol": 7.14}
{"conformer": "4", "shape": "C1-N2-C4-C5 156°; C7-C8-N9-O10 -59°; N2 on C4 axial; N9 on C8 equatorial", "relative_energy_kj_per_mol": 20.88}
{"conformer": "5", "shape": "C1-N2-C4-C5 74°; C7-C8-N9-O10 -59°; N2 on C4 axial; N9 on C8 equatorial", "relative_energy_kj_per_mol": 21.39}

**CN(C)[C@H]1CCC[C@@H]([N+](=O)[O-])C1**

{"conformer": "1", "shape": "C1-N2-C4-C5 161°; C7-C8-N9-O10 -119°; N2 on C4 equatorial; N9 on C8 equatorial", "relative_energy_kj_per_mol": 0.00}
{"conformer": "2", "shape": "C1-N2-C4-C5 73°; C7-C8-N9-O10 61°; N2 on C4 equatorial; N9 on C8 equatorial", "relative_energy_kj_per_mol": 0.46}
{"conformer": "3", "shape": "C1-N2-C4-C5 178°; C7-C8-N9-O10 33°", "relative_energy_kj_per_mol": 22.62}
{"conformer": "4", "shape": "C1-N2-C4-C5 -76°; C7-C8-N9-O10 -145°", "relative_energy_kj_per_mol": 22.80}
{"conformer": "5", "shape": "C1-N2-C4-C5 73°; C7-C8-N9-O10 -118°", "relative_energy_kj_per_mol": 24.92}

**COC(=O)[C@H]1CCC[C@H](Br)C1**

{"conformer": "1", "shape": "C1-O2-C3-O4 1°; O2-C3-C5-C6 75°; C3 on C5 equatorial; Br10 on C9 axial", "relative_energy_kj_per_mol": 0.00}
{"conformer": "2", "shape": "C1-O2-C3-O4 0°; O2-C3-C5-C6 -171°; C3 on C5 axial; Br10 on C9 equatorial", "relative_energy_kj_per_mol": 2.48}
{"conformer": "3", "shape": "C1-O2-C3-O4 0°; O2-C3-C5-C6 -62°; C3 on C5 equatorial; Br10 on C9 axial", "relative_energy_kj_per_mol": 5.10}
{"conformer": "4", "shape": "C1-O2-C3-O4 1°; O2-C3-C5-C6 73°", "relative_energy_kj_per_mol": 25.80}
{"conformer": "5", "shape": "C1-O2-C3-O4 0°; O2-C3-C5-C6 57°", "relative_energy_kj_per_mol": 26.95}